Computed bond dissociation enthalpy by substituent (gas phase, 298.15 K, ±0.5 kcal/mol)

substituent: molecule; product; bond dissociation enthalpy (kcal/mol)
fluoro: [N-]=[N+]=CC(=O)CF; [CH]=[N+]=[N-] + O=[C]CF; 86.2
acetoxy: CC(=O)OCC(=O)C=[N+]=[N-]; CC(=O)OC[C]=O + [CH]=[N+]=[N-]; 87.6
methyl: CCC(=O)C=[N+]=[N-]; CC[C]=O + [CH]=[N+]=[N-]; 88.7
dimethylphosphino: CP(C)CC(=O)C=[N+]=[N-]; CP(C)C[C]=O + [CH]=[N+]=[N-]; 88.8
trifluoromethyl: [N-]=[N+]=CC(=O)CC(F)(F)F; [CH]=[N+]=[N-] + O=[C]CC(F)(F)F; 89.8
difluoromethyl: [N-]=[N+]=CC(=O)CC(F)F; [CH]=[N+]=[N-] + O=[C]CC(F)F; 90.6
propynyl: CC#CCC(=O)C=[N+]=[N-]; CC#CC[C]=O + [CH]=[N+]=[N-]; 90.7
methylsulfonyl: CS(=O)(=O)CC(=O)C=[N+]=[N-]; CS(=O)(=O)C[C]=O + [CH]=[N+]=[N-]; 92.4

aminomethyl: CC(=O)OC1CCN(CN)C(=O)C1; CC(=O)OC1C[CH]N(CN)C(=O)C1 + [H]; 90.7
methyl: CC(=O)OC1CCN(C)C(=O)C1; CC(=O)OC1C[CH]N(C)C(=O)C1 + [H]; 91.1
phenyl: CC(=O)OC1CCN(c2ccccc2)C(=O)C1; CC(=O)OC1C[CH]N(c2ccccc2)C(=O)C1 + [H]; 91.5
amino: CC(=O)OC1CCN(N)C(=O)C1; CC(=O)OC1C[CH]N(N)C(=O)C1 + [H]; 91.8
vinyl: C=CN1CCC(OC(C)=O)CC1=O; C=CN1[CH]CC(OC(C)=O)CC1=O + [H]; 93.1
bromo: CC(=O)OC1CCN(Br)C(=O)C1; CC(=O)OC1C[CH]N(Br)C(=O)C1 + [H]; 93.7
acetamido: CC(=O)NN1CCC(OC(C)=O)CC1=O; CC(=O)NN1[CH]CC(OC(C)=O)CC1=O + [H]; 93.8
carbamoyl: CC(=O)OC1CCN(C(N)=O)C(=O)C1; CC(=O)OC1C[CH]N(C(N)=O)C(=O)C1 + [H]; 94.8

chloro: CC(=O)CC(=O)C(=O)CCl; CC(=O)C[C]=O + O=[C]CCl; 74.0
amino: CC(=O)CC(=O)C(=O)CN; CC(=O)C[C]=O + NC[C]=O; 74.4
mercapto: CC(=O)CC(=O)C(=O)CS; CC(=O)C[C]=O + O=[C]CS; 74.9
H: CC(=O)CC(=O)C(C)=O; CC(=O)C[C]=O + C[C]=O; 75.0
chloromethyl: CC(=O)CC(=O)C(=O)CCCl; CC(=O)C[C]=O + O=[C]CCCl; 75.4
phenoxy: CC(=O)CC(=O)C(=O)COc1ccccc1; CC(=O)C[C]=O + O=[C]COc1ccccc1; 75.4